## Computed conformers of O=C(/C=C/F)OCBr (gas phase, atoms numbered as in the SMILES, hydrogens last, machine-learned potential, ±0.1 kcal/mol)

conformer	shape	energy above the lowest (kcal/mol)
1	O1-C2-C3-C4 0°; O1-C2-O6-C7 -3°; C2-O6-C7-Br8 -85°	0.00
2	O1-C2-C3-C4 0°; O1-C2-O6-C7 0°; C2-O6-C7-Br8 -180°	1.99
3	O1-C2-C3-C4 0°; O1-C2-O6-C7 2°; C2-O6-C7-Br8 156°	2.12
4	O1-C2-C3-C4 179°; O1-C2-O6-C7 0°; C2-O6-C7-Br8 180°	2.17